Conformers, calculated (gas phase, atoms numbered as in the SMILES, hydrogens last, ±0.4 kJ/mol)

O[SiH2]CBr:

{"conformer": "1", "shape": "H5-O1-Si2-C3 55°; O1-Si2-C3-Br4 -58°", "relative_energy_kj_per_mol": 0.0}
{"conformer": "2", "shape": "H5-O1-Si2-C3 180°; O1-Si2-C3-Br4 -180°", "relative_energy_kj_per_mol": 3.3}
{"conformer": "3", "shape": "H5-O1-Si2-C3 -86°; O1-Si2-C3-Br4 -177°", "relative_energy_kj_per_mol": 3.4}
{"conformer": "4", "shape": "H5-O1-Si2-C3 -66°; O1-Si2-C3-Br4 -59°", "relative_energy_kj_per_mol": 8.2}

O[SiH2]CCl:

{"conformer": "1", "shape": "H5-O1-Si2-C3 55°; O1-Si2-C3-Cl4 -57°", "relative_energy_kj_per_mol": 0.0}
{"conformer": "2", "shape": "H5-O1-Si2-C3 -180°; O1-Si2-C3-Cl4 180°", "relative_energy_kj_per_mol": 3.3}

O[SiH2]Cc1cccs1:

{"conformer": "1", "shape": "H9-O1-Si2-C3 -51°; O1-Si2-C3-C4 55°; Si2-C3-C4-C5 -88°", "relative_energy_kj_per_mol": 0.0}
{"conformer": "2", "shape": "H9-O1-Si2-C3 -178°; O1-Si2-C3-C4 -180°; Si2-C3-C4-C5 88°", "relative_energy_kj_per_mol": 3.9}
{"conformer": "3", "shape": "H9-O1-Si2-C3 79°; O1-Si2-C3-C4 -180°; Si2-C3-C4-C5 88°", "relative_energy_kj_per_mol": 5.1}
{"conformer": "4", "shape": "H9-O1-Si2-C3 -78°; O1-Si2-C3-C4 -64°; Si2-C3-C4-C5 81°", "relative_energy_kj_per_mol": 7.8}

[SiH3]CC1CCC1:

{"conformer": "1", "shape": "Si1-C2-C3-C4 174°", "relative_energy_kj_per_mol": 0.0}
{"conformer": "2", "shape": "Si1-C2-C3-C4 76°", "relative_energy_kj_per_mol": 4.7}
{"conformer": "3", "shape": "Si1-C2-C3-C4 54°", "relative_energy_kj_per_mol": 6.2}
{"conformer": "4", "shape": "Si1-C2-C3-C4 50°", "relative_energy_kj_per_mol": 8.2}

[SiH3]C[SiH2][C@@H]1CO1:

{"conformer": "1", "shape": "Si1-C2-Si3-C4 167°; C2-Si3-C4-C5 24°", "relative_energy_kj_per_mol": 0.0}
{"conformer": "2", "shape": "Si1-C2-Si3-C4 66°; C2-Si3-C4-C5 131°", "relative_energy_kj_per_mol": 0.2}
{"conformer": "3", "shape": "Si1-C2-Si3-C4 -52°; C2-Si3-C4-C5 133°", "relative_energy_kj_per_mol": 0.4}
{"conformer": "4", "shape": "Si1-C2-Si3-C4 -178°; C2-Si3-C4-C5 135°", "relative_energy_kj_per_mol": 0.5}
{"conformer": "5", "shape": "Si1-C2-Si3-C4 52°; C2-Si3-C4-C5 -100°", "relative_energy_kj_per_mol": 1.7}

[SiH3]C[SiH2]S:

{"conformer": "1", "shape": "Si1-C2-Si3-S4 71°; C2-Si3-S4-H12 -59°", "relative_energy_kj_per_mol": 0.0}
{"conformer": "2", "shape": "Si1-C2-Si3-S4 -177°; C2-Si3-S4-H12 -66°", "relative_energy_kj_per_mol": 0.9}
{"conformer": "3", "shape": "Si1-C2-Si3-S4 57°; C2-Si3-S4-H12 169°", "relative_energy_kj_per_mol": 1.6}
{"conformer": "4", "shape": "Si1-C2-Si3-S4 -179°; C2-Si3-S4-H12 180°", "relative_energy_kj_per_mol": 1.7}
{"conformer": "5", "shape": "Si1-C2-Si3-S4 69°; C2-Si3-S4-H12 68°", "relative_energy_kj_per_mol": 2.0}